## Dissociation curves, calculated (gas phase, molecules kept rigid in the shapes that they have in contact, zero with the same shapes far apart, from a machine-learned potential, ±0.4 kJ/mol)

### C[P@@H]CN and c1ccsc1, P···C

distance (Å)  interaction energy (kJ/mol)
3.22          -6.5
3.42          -13.4
3.62          -15.0
3.82          -14.1
4.02          -12.3
4.32          -9.3
4.62          -6.8
5.12          -3.9
5.62          -2.2
6.62          -0.8
7.62          -0.3
9.62          -0.1

### CP(C)CC#N and C=C, C···C

distance (Å)  interaction energy (kJ/mol)
3.09          -6.0
3.29          -10.2
3.49          -11.1
3.69          -10.6
3.89          -9.4
4.19          -7.5
4.49          -5.7
4.99          -3.6
5.49          -2.3
6.49          -1.0
7.49          -0.5
9.49          -0.2

### CCO and C=O, H···O

distance (Å)  interaction energy (kJ/mol)
1.60          -4.8
1.80          -20.2
2.00          -23.5
2.20          -21.9
2.40          -18.7
2.70          -14.0
3.00          -10.2
3.50          -6.2
4.00          -3.9
5.00          -1.9
6.00          -1.0
8.00          -0.4